**Vibrations, calculated (gas phase, harmonic)**

OCC=C=CC[SiH3], C5H10OSi

Frequencies (harmonic, cm-1): 37, 67, 95, 139, 174, 200, 280, 337, 457, 497, 519, 554, 622, 712, 781, 848, 899, 917, 944, 964, 967, 1000, 1059, 1086, 1151, 1166, 1197, 1206, 1308, 1364, 1417, 1447, 1466, 1513, 2019, 2248, 2251, 2258, 3037, 3041, 3100, 3103, 3140, 3150, 3838
Zero-point energy: 3.631 eV
Entropy at 298.15 K (vibrations below 60 cm^-1 counted as 60): 403.8 J/(mol K)
Rotational constants (GHz): 5.101, 0.732, 0.679

Nc1cccc(C(=O)OCS)c1, C8H9NO2S

Frequencies (harmonic, cm-1): 35, 52, 103, 153, 171, 225, 281, 286, 292, 349, 398, 423, 444, 502, 539, 549, 622, 683, 694, 721, 767, 787, 820, 832, 903, 913, 919, 991, 1009, 1014, 1071, 1090, 1126, 1141, 1186, 1261, 1302, 1322, 1344, 1354, 1373, 1468, 1501, 1530, 1639, 1655, 1672, 1769, 2716, 3108, 3174, 3180, 3191, 3199, 3230, 3572, 3675
Zero-point energy: 4.359 eV
Entropy at 298.15 K (vibrations below 60 cm^-1 counted as 60): 442.3 J/(mol K)
Rotational constants (GHz): 2.133, 0.378, 0.340